Computed acidities of OC=Cc1ccco1 (gas phase, 298.15 K, ±0.5 kcal/mol)

ion formed: atom | deprotonation enthalpy (kcal/mol)
[O-]C=Cc1ccco1: O | 345.4